Distorted molecules, calculated positions (Å), displacements from the relaxed shape (Å), forces (eV/Å, ±0.009) and work on the way back, half of force times distance (eV). Atoms in the order of the SMILES, hydrogens last

# COC(=O)/C=C\[C@@H]1C[C@@H]1[N+](=O)[O-]

atom  x (Å)  y (Å)  z (Å)  dx (Å)  dy (Å)  dz (Å)  Fx (eV/Å)  Fy (eV/Å)  Fz (eV/Å)  work (eV)
C1    1.61   3.79   0.65   -0.06   0.06    -0.11   -1.26      -0.74      5.45       0.28
O2    1.70   2.54   -0.03  -0.06   -0.05   0.06    3.97       4.37       -2.28      0.30
C3    1.04   1.51   0.25   0.06    -0.05   -0.02   -1.44      -1.69      -4.13      -0.04
O4    0.33   1.50   1.14   0.07    -0.09   -0.11   -4.59      -0.90      6.75       0.49
C5    1.03   0.51   -0.87  -0.11   0.07    -0.19   2.81       2.78       2.49       0.29
C6    0.58   -0.68  -0.71  0.12    0.03    -0.07   -6.54      -5.36      -0.26      0.46
C7    -0.79  -1.18  0.20   -0.24   -0.09   -0.16   10.28      10.71      4.95       2.11
C8    -0.65  -2.48  0.71   0.08    0.06    -0.03   0.09       -3.44      0.75       0.11
C9    -1.85  -1.90  -0.17  -0.05   -0.04   -0.12   9.55       -5.72      2.41       0.27
N10   -1.89  -2.21  -1.37  0.10    0.02    0.08    -7.21      -4.16      -12.03     0.88
O11   -2.95  -1.96  -2.01  0.10    -0.07   -0.05   -1.20      2.80       1.54       0.20
O12   -1.26  -3.00  -1.99  -0.16   -0.16   0.04    6.00       -2.39      -0.05      0.29
H13   2.38   4.39   0.36   0.04    -0.08   0.03    1.35       1.62       -2.18      0.07
H14   2.04   3.80   1.82   0.06    0.32    0.05    -1.55      -1.06      -2.48      0.28
H15   0.58   4.28   0.77   -0.07   0.18    -0.02   1.49       -1.11      -0.86      0.14
H16   1.92   0.75   -1.34  0.05    0.15    0.12    1.22       -0.34      -2.28      0.13
H17   0.55   -1.55  -1.41  -0.13   -0.10   -0.01   1.45       0.97       -0.05      0.14
H18   -0.90  -0.21  1.13   -0.16   0.14    0.01    -0.12      -3.12      -3.16      0.22
H19   0.10   -3.24  0.18   0.24    0.01    -0.01   -2.06      1.77       1.00       0.24
H20   -0.86  -2.68  1.79   0.09    0.09    0.03    0.10       0.09       -1.43      0.01
H21   -2.54  -1.52  0.21   0.20    0.06    -0.18   -12.33     4.94       5.83       1.61

Sum of the work: 8.51 eV. Energy above the relaxed shape: 8.41 eV

# C[S@@](=O)C[C@H](CO)C1CC1

atom  x (Å)  y (Å)  z (Å)  dx (Å)  dy (Å)  dz (Å)  Fx (eV/Å)  Fy (eV/Å)  Fz (eV/Å)  work (eV)
C1    2.70   0.09   -0.84  -0.07   -0.04   -0.09   3.20       2.27       1.36       0.22
S2    1.60   0.84   -2.06  -0.03   0.04    -0.10   -0.14      -1.99      1.25       0.10
O3    1.30   -0.33  -2.95  -0.05   -0.03   -0.01   -0.16      0.75       -0.43      0.01
C4    0.19   1.04   -0.86  0.01    0.04    0.04    -1.14      -3.47      -3.28      0.14
C5    -0.25  -0.17  0.02   0.05    -0.04   0.01    -1.77      2.90       0.22       0.10
C6    -0.69  -1.42  -0.79  -0.01   -0.01   -0.07   2.10       0.82       3.61       0.14
O7    0.43   -2.09  -1.20  0.01    0.06    0.00    0.80       -0.88      -1.24      0.02
C8    -1.49  0.42   0.85   -0.01   0.03    0.05    1.19       -0.64      -1.71      0.06
C9    -1.24  1.34   2.02   0.00    0.13    -0.02   1.46       -2.79      0.51       0.19
C10   -1.74  -0.18  2.17   0.03    0.02    0.01    -2.30      0.33       0.67       0.03
H11   2.83   0.82   0.08   -0.01   0.00    -0.01   -0.42      -1.21      -1.66      -0.01
H12   2.45   -0.89  -0.44  0.03    -0.04   -0.01   -0.53      0.02       -0.50      0.01
H13   3.78   0.06   -1.27  0.05    0.01    -0.02   -1.98      -0.07      0.45       0.05
H14   0.46   1.92   -0.43  0.05    0.03    -0.13   0.58       2.72       2.13       0.08
H15   -0.64  1.25   -1.58  -0.03   -0.03   0.02    0.43       0.05       0.56       0.00
H16   0.50   -0.38  0.76   0.01    0.01    0.03    0.46       -0.55      0.12       0.00
H17   -1.34  -1.17  -1.55  0.04    0.00    -0.02   -1.76      0.63       -1.93      0.02
H18   -1.18  -1.98  0.00   0.03    0.08    0.02    -0.41      -0.68      -0.29      0.04
H19   0.77   -1.63  -2.02  0.01    0.06    -0.04   -0.21      -0.31      0.64       0.02
H20   -2.30  0.63   0.17   0.04    -0.03   -0.04   -0.29      0.07       0.31       0.01
H21   -1.93  2.12   2.30   -0.02   0.09    0.05    0.37       -0.10      -0.09      0.01
H22   -0.14  1.34   2.29   0.07    -0.04   -0.04   -1.56      0.79       -0.16      0.07
H23   -1.13  -1.01  2.52   -0.04   -0.06   0.00    0.27       0.70       -0.03      0.03
H24   -2.84  -0.36  2.47   -0.04   -0.03   0.02    1.81       0.62       -0.51      0.05

Sum of the work: 1.38 eV. Energy above the relaxed shape: 1.40 eV

# C=C/C=C/[C@@H]1C[C@@H]1COC

atom  x (Å)  y (Å)  z (Å)  dx (Å)  dy (Å)  dz (Å)  Fx (eV/Å)  Fy (eV/Å)  Fz (eV/Å)  work (eV)
C1    3.21   1.61   1.58   0.01    0.00    0.00    -0.60      -0.61      -1.07      0.00
C2    2.68   0.63   0.79   0.01    -0.02   -0.02   -0.26      3.01       0.75       0.04
C3    1.61   0.86   -0.15  0.01    -0.01   -0.01   -1.01      -0.54      -0.94      0.00
C4    1.03   -0.11  -0.93  -0.05   0.00    -0.04   3.19       -0.38      2.66       0.13
C5    -0.02  0.05   -1.86  0.01    0.01    0.00    -1.81      -0.50      -1.40      0.01
C6    -0.95  1.19   -1.84  0.03    -0.01   -0.03   -0.86      0.52       0.60       0.02
C7    -1.51  -0.19  -1.42  -0.04   -0.02   0.00    2.09       1.10       -1.42      0.05
C8    -1.76  -0.46  -0.02  0.00    -0.02   -0.04   -1.38      0.66       2.70       0.06
O9    -1.55  -1.81  0.30   -0.02   0.00    0.02    0.26       -0.50      -0.94      0.01
C10   -1.82  -2.14  1.64   -0.03   -0.02   0.01    1.74       2.06       0.50       0.04
H11   2.87   2.64   1.51   0.03    0.01    0.00    -0.10      -0.07      -0.06      0.00
H12   4.03   1.43   2.25   0.03    0.02    -0.03   0.16       -0.22      0.23       0.00
H13   3.05   -0.33  0.92   0.00    0.04    0.02    0.74       -2.14      0.08       0.04
H14   1.23   1.87   -0.25  0.00    -0.01   -0.01   0.15       -0.05      0.12       0.00
H15   1.50   -1.13  -0.79  0.03    -0.01   -0.01   -0.72      0.86       -0.38      0.01
H16   0.20   -0.36  -2.85  0.02    -0.01   -0.01   -0.14      0.02       0.16       0.00
H17   -0.86  1.93   -1.03  0.00    0.01    -0.01   -0.01      -0.51      -0.54      0.00
H18   -1.29  1.62   -2.79  0.03    0.01    -0.04   0.10       -0.30      0.39       0.01
H19   -2.10  -0.72  -2.12  0.00    -0.03   0.00    -0.45      -0.31      -0.56      0.00
H20   -1.14  0.17   0.65   -0.02   -0.01   -0.01   -0.03      -0.15      -0.37      0.00
H21   -2.82  -0.18  0.25   -0.01   0.01    0.00    0.72       -0.24      -0.31      0.00
H22   -2.84  -1.93  1.88   -0.01   -0.02   -0.01   -0.83      -0.01      0.33       0.00
H23   -1.56  -3.16  1.76   0.03    0.01    -0.01   -0.02      -0.96      0.15       0.01
H24   -1.13  -1.53  2.32   0.01    0.01    0.02    -0.95      -0.75      -0.69      0.02

Sum of the work: 0.46 eV. Energy above the relaxed shape: 0.48 eV